Calculated bonds broken and formed (isolated molecules, 298.15 K, bond dissociation enthalpies in kJ/mol, machine-learned potential, ±2 kJ/mol)

C=CCOc1nnon1 + chlorine (ClCl) -> hydrogen chloride (Cl) + C=CC(Cl)Oc1nnon1; broken H-C in C=CCOc1nnon1 354, Cl-Cl in chlorine (ClCl) 242; formed H-Cl in hydrogen chloride (Cl) 431, C-Cl in C=CC(Cl)Oc1nnon1 283; ΔH 596 - 714 = -118 kJ/mol